A relaxed molecule: calculated positions (Å); atoms in the order of the SMILES, hydrogens last

C=CO[C@H](/C=C\Br)C1CCC1:

atom  x (Å)   y (Å)   z (Å)
C1    2.008   -2.492  0.196
C2    1.678   -1.575  1.106
O3    0.835   -0.521  0.969
C4    0.191   -0.372  -0.295
C5    1.160   0.177   -1.297
C6    1.260   -0.162  -2.577
Br7   0.198   -1.495  -3.386
C8    -0.975  0.577   -0.103
C9    -2.012  0.276   1.001
C10   -2.102  1.798   1.254
C11   -0.733  1.954   0.556
H12   1.638   -2.497  -0.817
H13   2.689   -3.274  0.492
H14   2.082   -1.596  2.108
H15   -0.187  -1.345  -0.619
H16   1.823   0.956   -0.936
H17   1.957   0.290   -3.264
H18   -1.470  0.698   -1.068
H19   -2.917  -0.253  0.710
H20   -1.540  -0.235  1.838
H21   -2.187  2.133   2.285
H22   -2.899  2.251   0.666
H23   0.083   1.894   1.276
H24   -0.583  2.811   -0.095

Bonds of each atom but hydrogen, with their lengths:
C1: C2 1.333, H12 1.078, H13 1.078
C2: C1 1.333, O3 1.357, H14 1.081
O3: C2 1.357, C4 1.426
C4: O3 1.426, C5 1.498, C8 1.516, H15 1.093
C5: C4 1.498, C6 1.328, H16 1.085
C6: C5 1.328, Br7 1.887, H17 1.078
Br7: C6 1.887
C8: C4 1.516, C9 1.544, C11 1.546, H18 1.091
C9: C8 1.544, C10 1.546, H19 1.088, H20 1.088
C10: C9 1.546, C11 1.545, H21 1.087, H22 1.089
C11: C8 1.546, C10 1.545, H23 1.090, H24 1.087

Angles: C1–C2–O3 128°, C2–O3–C4 117°, O3–C4–C5 110°, O3–C4–C8 107°, C5–C4–C8 111°, C4–C5–C6 127°, C5–C6–Br7 123°, C4–C8–C9 119°, C4–C8–C11 119°, C9–C8–C11 89°, C8–C9–C10 88°, C9–C10–C11 89°, C8–C11–C10 88°